# Bond strengths (calculated, isolated molecules, 298.15 K, some bonds left out, from a machine-learned potential, ±0.02 eV)

## OCCC1CCN=N1

{"bond": "C-O", "radicals_formed": "hydroxyl radical ([OH]) + [CH2]CC1CCN=N1", "bond_dissociation_enthalpy_ev": 4.175}
{"bond": "C-C", "radicals_formed": "[CH2]O + [CH2]C1CCN=N1", "bond_dissociation_enthalpy_ev": 3.856}
{"bond": "C-C", "radicals_formed": "[CH2]CO + [CH]1CCN=N1", "bond_dissociation_enthalpy_ev": 3.406}
{"bond": "O-H", "radicals_formed": "[O]CCC1CCN=N1 + hydrogen atom ([H])", "bond_dissociation_enthalpy_ev": 4.652}
{"bond": "C-H", "radicals_formed": "O[CH]CC1CCN=N1 + hydrogen atom ([H])", "bond_dissociation_enthalpy_ev": 4.048}
{"bond": "C-H", "radicals_formed": "OC[CH]C1CCN=N1 + hydrogen atom ([H])", "bond_dissociation_enthalpy_ev": 4.339}
{"bond": "C-H", "radicals_formed": "OCC[C]1CCN=N1 + hydrogen atom ([H])", "bond_dissociation_enthalpy_ev": 3.556}
{"bond": "C-H", "radicals_formed": "OCCC1[CH]CN=N1 + hydrogen atom ([H])", "bond_dissociation_enthalpy_ev": 4.278}
{"bond": "C-H", "radicals_formed": "OCCC1C[CH]N=N1 + hydrogen atom ([H])", "bond_dissociation_enthalpy_ev": 3.719}

## [SiH3]C1CCN=N1

{"bond": "C-Si", "radicals_formed": "[SiH3] + [CH]1CCN=N1", "bond_dissociation_enthalpy_ev": 3.043}
{"bond": "Si-H", "radicals_formed": "[SiH2]C1CCN=N1 + hydrogen atom ([H])", "bond_dissociation_enthalpy_ev": 3.998}
{"bond": "C-H", "radicals_formed": "[SiH3][C]1CCN=N1 + hydrogen atom ([H])", "bond_dissociation_enthalpy_ev": 3.631}
{"bond": "C-H", "radicals_formed": "[SiH3]C1[CH]CN=N1 + hydrogen atom ([H])", "bond_dissociation_enthalpy_ev": 4.170}
{"bond": "C-H", "radicals_formed": "[SiH3]C1C[CH]N=N1 + hydrogen atom ([H])", "bond_dissociation_enthalpy_ev": 3.673}

## c1ccc(OC2CCN=N2)cc1

{"bond": "C-O", "radicals_formed": "phenoxy radical ([O]c1ccccc1) + [CH]1CCN=N1", "bond_dissociation_enthalpy_ev": 2.364}
{"bond": "C-H", "radicals_formed": "[c]1ccc(OC2CCN=N2)cc1 + hydrogen atom ([H])", "bond_dissociation_enthalpy_ev": 4.926}
{"bond": "C-H", "radicals_formed": "[c]1cccc(OC2CCN=N2)c1 + hydrogen atom ([H])", "bond_dissociation_enthalpy_ev": 4.882}
{"bond": "C-H", "radicals_formed": "[c]1ccccc1OC1CCN=N1 + hydrogen atom ([H])", "bond_dissociation_enthalpy_ev": 4.905}
{"bond": "C-H", "radicals_formed": "c1ccc(O[C]2CCN=N2)cc1 + hydrogen atom ([H])", "bond_dissociation_enthalpy_ev": 3.520}
{"bond": "C-H", "radicals_formed": "[CH]1CN=NC1Oc1ccccc1 + hydrogen atom ([H])", "bond_dissociation_enthalpy_ev": 4.336}
{"bond": "C-H", "radicals_formed": "[CH]1CC(Oc2ccccc2)N=N1 + hydrogen atom ([H])", "bond_dissociation_enthalpy_ev": 3.766}

## c1coc(C2CCN=N2)c1

{"bond": "C-C", "radicals_formed": "[c]1ccco1 + [CH]1CCN=N1", "bond_dissociation_enthalpy_ev": 4.218}
{"bond": "C-H", "radicals_formed": "[c]1coc(C2CCN=N2)c1 + hydrogen atom ([H])", "bond_dissociation_enthalpy_ev": 5.203}
{"bond": "C-H", "radicals_formed": "[c]1ccc(C2CCN=N2)o1 + hydrogen atom ([H])", "bond_dissociation_enthalpy_ev": 5.198}
{"bond": "C-H", "radicals_formed": "c1coc([C]2CCN=N2)c1 + hydrogen atom ([H])", "bond_dissociation_enthalpy_ev": 3.253}
{"bond": "C-H", "radicals_formed": "[CH]1CN=NC1c1ccco1 + hydrogen atom ([H])", "bond_dissociation_enthalpy_ev": 4.294}
{"bond": "C-H", "radicals_formed": "[CH]1CC(c2ccco2)N=N1 + hydrogen atom ([H])", "bond_dissociation_enthalpy_ev": 3.746}
{"bond": "C-H", "radicals_formed": "[c]1ccoc1C1CCN=N1 + hydrogen atom ([H])", "bond_dissociation_enthalpy_ev": 5.208}

## c1csc(C2CCN=N2)c1

{"bond": "C-C", "radicals_formed": "[c]1cccs1 + [CH]1CCN=N1", "bond_dissociation_enthalpy_ev": 4.044}
{"bond": "C-H", "radicals_formed": "[c]1csc(C2CCN=N2)c1 + hydrogen atom ([H])", "bond_dissociation_enthalpy_ev": 5.009}
{"bond": "C-H", "radicals_formed": "[c]1ccc(C2CCN=N2)s1 + hydrogen atom ([H])", "bond_dissociation_enthalpy_ev": 5.098}
{"bond": "C-H", "radicals_formed": "c1csc([C]2CCN=N2)c1 + hydrogen atom ([H])", "bond_dissociation_enthalpy_ev": 3.209}
{"bond": "C-H", "radicals_formed": "[CH]1CN=NC1c1cccs1 + hydrogen atom ([H])", "bond_dissociation_enthalpy_ev": 4.266}
{"bond": "C-H", "radicals_formed": "[CH]1CC(c2cccs2)N=N1 + hydrogen atom ([H])", "bond_dissociation_enthalpy_ev": 3.751}
{"bond": "C-H", "radicals_formed": "[c]1ccsc1C1CCN=N1 + hydrogen atom ([H])", "bond_dissociation_enthalpy_ev": 5.009}

## BrN1CCN=N1

{"bond": "Br-N", "radicals_formed": "bromine atom ([Br]) + C1CN=N[N]1", "bond_dissociation_enthalpy_ev": 1.743}
{"bond": "C-H", "radicals_formed": "BrN1C[CH]N=N1 + hydrogen atom ([H])", "bond_dissociation_enthalpy_ev": 3.652}

## C#CC1CN=NN1

{"bond": "C-C", "radicals_formed": "[C]#C + [CH]1CN=NN1", "bond_dissociation_enthalpy_ev": 4.958}
{"bond": "C-H", "radicals_formed": "[C]#CC1CN=NN1 + hydrogen atom ([H])", "bond_dissociation_enthalpy_ev": 5.782}
{"bond": "C-H", "radicals_formed": "C#C[C]1CN=NN1 + hydrogen atom ([H])", "bond_dissociation_enthalpy_ev": 3.496}
{"bond": "C-H", "radicals_formed": "C#CC1[CH]N=NN1 + hydrogen atom ([H])", "bond_dissociation_enthalpy_ev": 3.688}
{"bond": "N-H", "radicals_formed": "C#CC1CN=N[N]1 + hydrogen atom ([H])", "bond_dissociation_enthalpy_ev": 4.114}

## C1CC(N2CCN=N2)C1

{"bond": "C-N", "radicals_formed": "[CH]1CCC1 + C1CN=N[N]1", "bond_dissociation_enthalpy_ev": 3.514}
{"bond": "C-H", "radicals_formed": "[CH]1CC(N2CCN=N2)C1 + hydrogen atom ([H])", "bond_dissociation_enthalpy_ev": 4.354}
{"bond": "C-H", "radicals_formed": "[CH]1CCC1N1CCN=N1 + hydrogen atom ([H])", "bond_dissociation_enthalpy_ev": 4.378}
{"bond": "C-H", "radicals_formed": "C1C[C](N2CCN=N2)C1 + hydrogen atom ([H])", "bond_dissociation_enthalpy_ev": 4.055}
{"bond": "C-H", "radicals_formed": "[CH]1CN=NN1C1CCC1 + hydrogen atom ([H])", "bond_dissociation_enthalpy_ev": 3.881}
{"bond": "C-H", "radicals_formed": "[CH]1CN(C2CCC2)N=N1 + hydrogen atom ([H])", "bond_dissociation_enthalpy_ev": 3.551}